Bond strengths of CS(=O)C1C2CCCC21 (calculated, isolated molecules, 298.15 K, from a machine-learned potential, ±0.5 kcal/mol)

bond: radicals formed; bond dissociation enthalpy (kcal/mol)
- C-H: CS(=O)C1[C]2CCCC21 + [H] (hydrogen atom); 110.1
- C-H: CS(=O)[C]1C2CCCC12 + [H] (hydrogen atom); 104.4
- C-H: [CH2]S(=O)C1C2CCCC21 + [H] (hydrogen atom); 102.2
- C-H: CS(=O)C1C2C[CH]CC21 + [H] (hydrogen atom); 97.5
- C-H: CS(=O)C1C2[CH]CCC21 + [H] (hydrogen atom); 96.6
- C-S: C[S]=O + [CH]1C2CCCC12; 62.7
- C-S: [CH3] (methyl radical) + O=[S]C1C2CCCC21; 53.6